# Tautomers, computed (gas phase, 298.15 K, ±2 kJ/mol)

tautomer A,tautomer B,ΔH (A to B) (kJ/mol),ΔG (A to B) (kJ/mol)
CC(C)(C)c1cccc(NC(=O)CS)c1,CC(C)(C)c1cccc(N=C(O)CS)c1,48.5,49.4
CC(C)(C)c1cccc(NC(=O)CS)c1,CC(C)(C)c1cccc(NC(O)C=S)c1,118.3,119.3
CC(C)(C)c1cccc(NC(=O)CS)c1,CC(C)(C)c1cccc(NC(O)=CS)c1,80.9,81.2
O=C1CCC(F)CC1O,OC1=CC(F)CCC1O,44.8,44.8
O=C1CCC(F)CC1O,OC1=CCC(F)CC1O,47.5,47.7
O=C1CCC(F)CC1O,O=C1CC(F)CCC1O,1.4,1.5
O=C1CCC(F)CC1O,OC1=C(O)CC(F)CC1,38.9,37.4
COC(=O)CN=C(COC(F)(F)F)OC,COC(O)=CN=C(COC(F)(F)F)OC,84.4,82.4
FC(F)(F)c1cc2nn[nH]c2nn1,FC(F)(F)c1cc2n[nH]nc2nn1,10.7,11.2
FC(F)(F)c1cc2nn[nH]c2nn1,FC(F)(F)c1cc2nnnc-2n[nH]1,52.4,52.1
FC(F)(F)c1cc2nn[nH]c2nn1,FC(F)(F)c1cc2nnnc-2[nH]n1,40.1,39.9
FC(F)(F)c1cc2nn[nH]c2nn1,FC(F)(F)c1cc2[nH]nnc2nn1,9.6,9.4